Bond dissociation enthalpy by substituent, computed (isolated molecules, 298.15 K, ±0.5 kcal/mol)

substituent	molecule	product	bond dissociation enthalpy (kcal/mol)
amino	NCCCCCC(F)(F)F	[CH2]CCN + [CH2]CC(F)(F)F	89.8
trifluoromethyl	FC(F)(F)CCCCCC(F)(F)F	[CH2]CC(F)(F)F + [CH2]CCC(F)(F)F	89.4
chloro	FC(F)(F)CCCCCCl	[CH2]CC(F)(F)F + [CH2]CCCl	90.0
vinyl	C=CCCCCCC(F)(F)F	[CH2]CCC=C + [CH2]CC(F)(F)F	90.2
hydroxymethyl	OCCCCCCC(F)(F)F	[CH2]CCCO + [CH2]CC(F)(F)F	90.3
cyclopropyl	FC(F)(F)CCCCCC1CC1	[CH2]CC(F)(F)F + [CH2]CCC1CC1	90.1
ethyl	CCCCCCCC(F)(F)F	[CH2]CCCC + [CH2]CC(F)(F)F	89.6
benzyl	FC(F)(F)CCCCCCc1ccccc1	[CH2]CC(F)(F)F + [CH2]CCCc1ccccc1	90.0

substituent	molecule	product	bond dissociation enthalpy (kcal/mol)
4-methoxyphenyl	COc1ccc(C=C=CBr)cc1	COc1ccc([C]=C=CBr)cc1 + [H]	85.2
bromo	BrC=C=CBr	Br[C]=C=CBr + [H]	93.2
2-thienyl	BrC=C=Cc1cccs1	BrC=C=[C]c1cccs1 + [H]	84.0
propynyl	CC#CC=C=CBr	CC#C[C]=C=CBr + [H]	80.9
H	C=C=CBr	[CH]=C=CBr + [H]	89.2
dihydroxyboryl	OB(O)C=C=CBr	OB(O)[C]=C=CBr + [H]	84.3

substituent	molecule	product	bond dissociation enthalpy (kcal/mol)
dimethylamino	CCCC(C)CN(C)C	[CH2]C(CCC)CN(C)C + [H]	101.5
cyclopropyl	CCCC(C)CC1CC1	[CH2]C(CCC)CC1CC1 + [H]	101.3
aminomethyl	CCCC(C)CCN	[CH2]C(CCC)CCN + [H]	101.2
isopropyl	CCCC(C)CC(C)C	[CH2]C(CCC)CC(C)C + [H]	101.6
chloro	CCCC(C)CCl	[CH2]C(CCl)CCC + [H]	101.8
ethynyl	C#CCC(C)CCC	C#CCC([CH2])CCC + [H]	102.4
carbamoyl	CCCC(C)CC(N)=O	[CH2]C(CCC)CC(N)=O + [H]	101.4
trifluoromethyl	CCCC(C)CC(F)(F)F	[CH2]C(CCC)CC(F)(F)F + [H]	101.7